**Enthalpies of homolysis, calculated (isolated molecules, 298.15 K, machine-learned potential, ±0.5 kcal/mol)**

NCC1CCN(CN)C(=O)C1

bond,radicals formed,enthalpy of homolysis (kcal/mol)
C-N,amino radical ([NH2]) + [CH2]C1CCN(CN)C(=O)C1,86.1
C-C,[CH2]N + NCN1CC[CH]CC1=O,81.6
C-N,NCC1CC[N]C(=O)C1 + [CH2]N,88.9
C-N,[CH2]N1CCC(CN)CC1=O + amino radical ([NH2]),81.9
N-H,[NH]CC1CCN(CN)C(=O)C1 + hydrogen atom ([H]),98.9
C-H,N[CH]C1CCN(CN)C(=O)C1 + hydrogen atom ([H]),92.0
C-H,NC[C]1CCN(CN)C(=O)C1 + hydrogen atom ([H]),97.7
C-H,NCC1[CH]CN(CN)C(=O)C1 + hydrogen atom ([H]),100.0
C-H,NCC1C[CH]N(CN)C(=O)C1 + hydrogen atom ([H]),90.4
C-H,N[CH]N1CCC(CN)CC1=O + hydrogen atom ([H]),96.4
N-H,[NH]CN1CCC(CN)CC1=O + hydrogen atom ([H]),101.2
C-H,NCC1[CH]C(=O)N(CN)CC1 + hydrogen atom ([H]),94.1

NCC1CCN(Cc2ccccc2)C(=O)C1

bond,radicals formed,enthalpy of homolysis (kcal/mol)
C-N,amino radical ([NH2]) + [CH2]C1CCN(Cc2ccccc2)C(=O)C1,86.5
C-C,[CH2]N + O=C1C[CH]CCN1Cc1ccccc1,82.2
C-N,NCC1CC[N]C(=O)C1 + benzyl radical ([CH2]c1ccccc1),81.9
C-C,[CH2]N1CCC(CN)CC1=O + phenyl radical ([c]1ccccc1),96.8
N-H,[NH]CC1CCN(Cc2ccccc2)C(=O)C1 + hydrogen atom ([H]),99.4
C-H,N[CH]C1CCN(Cc2ccccc2)C(=O)C1 + hydrogen atom ([H]),92.3
C-H,NC[C]1CCN(Cc2ccccc2)C(=O)C1 + hydrogen atom ([H]),97.7
C-H,NCC1[CH]CN(Cc2ccccc2)C(=O)C1 + hydrogen atom ([H]),99.7
C-H,NCC1C[CH]N(Cc2ccccc2)C(=O)C1 + hydrogen atom ([H]),91.3
C-H,NCC1CCN([CH]c2ccccc2)C(=O)C1 + hydrogen atom ([H]),88.7
C-H,NCC1CCN(Cc2[c]cccc2)C(=O)C1 + hydrogen atom ([H]),112.4
C-H,NCC1CCN(Cc2c[c]ccc2)C(=O)C1 + hydrogen atom ([H]),112.4
C-H,NCC1CCN(Cc2cc[c]cc2)C(=O)C1 + hydrogen atom ([H]),112.7
C-H,NCC1[CH]C(=O)N(Cc2ccccc2)CC1 + hydrogen atom ([H]),94.2

NCC1CCN(N)C(=O)C1

bond,radicals formed,enthalpy of homolysis (kcal/mol)
C-N,amino radical ([NH2]) + [CH2]C1CCN(N)C(=O)C1,86.2
C-C,[CH2]N + NN1CC[CH]CC1=O,82.1
N-N,NCC1CC[N]C(=O)C1 + amino radical ([NH2]),75.5
N-H,[NH]CC1CCN(N)C(=O)C1 + hydrogen atom ([H]),99.5
C-H,N[CH]C1CCN(N)C(=O)C1 + hydrogen atom ([H]),92.5
C-H,NC[C]1CCN(N)C(=O)C1 + hydrogen atom ([H]),97.7
C-H,NCC1[CH]CN(N)C(=O)C1 + hydrogen atom ([H]),100.0
C-H,NCC1C[CH]N(N)C(=O)C1 + hydrogen atom ([H]),92.0
N-H,[NH]N1CCC(CN)CC1=O + hydrogen atom ([H]),82.7
C-H,NCC1[CH]C(=O)N(N)CC1 + hydrogen atom ([H]),94.8

NCC1CCN(S)C(=O)C1

bond,radicals formed,enthalpy of homolysis (kcal/mol)
C-N,amino radical ([NH2]) + [CH2]C1CCN(S)C(=O)C1,86.3
C-C,[CH2]N + O=C1C[CH]CCN1S,82.3
N-S,NCC1CC[N]C(=O)C1 + sulfanyl radical ([SH]),68.9
N-H,[NH]CC1CCN(S)C(=O)C1 + hydrogen atom ([H]),99.6
C-H,N[CH]C1CCN(S)C(=O)C1 + hydrogen atom ([H]),92.3
C-H,NC[C]1CCN(S)C(=O)C1 + hydrogen atom ([H]),97.7
C-H,NCC1[CH]CN(S)C(=O)C1 + hydrogen atom ([H]),100.0
C-H,NCC1C[CH]N(S)C(=O)C1 + hydrogen atom ([H]),92.1
S-H,NCC1CCN([S])C(=O)C1 + hydrogen atom ([H]),75.8
C-H,NCC1[CH]C(=O)N(S)CC1 + hydrogen atom ([H]),94.3

NCC1CCNC(=O)C1

bond,radicals formed,enthalpy of homolysis (kcal/mol)
C-N,amino radical ([NH2]) + [CH2]C1CCNC(=O)C1,86.1
C-C,[CH2]N + O=C1C[CH]CCN1,81.4
N-H,[NH]CC1CCNC(=O)C1 + hydrogen atom ([H]),98.9
C-H,N[CH]C1CCNC(=O)C1 + hydrogen atom ([H]),92.1
C-H,NC[C]1CCNC(=O)C1 + hydrogen atom ([H]),97.1
C-H,NCC1[CH]CNC(=O)C1 + hydrogen atom ([H]),99.4
C-H,NCC1C[CH]NC(=O)C1 + hydrogen atom ([H]),91.1
N-H,NCC1CC[N]C(=O)C1 + hydrogen atom ([H]),107.2
C-H,NCC1[CH]C(=O)NCC1 + hydrogen atom ([H]),94.3

NCN1CCC(C(=O)O)CC1=O

bond,radicals formed,enthalpy of homolysis (kcal/mol)
C-N,amino radical ([NH2]) + [CH2]N1CCC(C(=O)O)CC1=O,82.7
C-N,[CH2]N + O=C1CC(C(=O)O)CC[N]1,89.8
C-C,NCN1CC[CH]CC1=O + O=[C]O,91.0
C-O,NCN1CCC([C]=O)CC1=O + hydroxyl radical ([OH]),109.8
N-H,[NH]CN1CCC(C(=O)O)CC1=O + hydrogen atom ([H]),101.6
C-H,N[CH]N1CCC(C(=O)O)CC1=O + hydrogen atom ([H]),94.1
C-H,NCN1[CH]CC(C(=O)O)CC1=O + hydrogen atom ([H]),90.4
C-H,NCN1C[CH]C(C(=O)O)CC1=O + hydrogen atom ([H]),100.7
C-H,NCN1CC[C](C(=O)O)CC1=O + hydrogen atom ([H]),90.9
O-H,NCN1CCC(C([O])=O)CC1=O + hydrogen atom ([H]),110.4
C-H,NCN1CCC(C(=O)O)[CH]C1=O + hydrogen atom ([H]),94.9

NCN1CCC(C2CC2)CC1=O

bond,radicals formed,enthalpy of homolysis (kcal/mol)
C-N,amino radical ([NH2]) + [CH2]N1CCC(C2CC2)CC1=O,82.4
C-N,[CH2]N + O=C1CC(C2CC2)CC[N]1,89.2
C-C,NCN1CC[CH]CC1=O + [CH]1CC1,98.4
N-H,[NH]CN1CCC(C2CC2)CC1=O + hydrogen atom ([H]),101.6
C-H,N[CH]N1CCC(C2CC2)CC1=O + hydrogen atom ([H]),94.6
C-H,NCN1[CH]CC(C2CC2)CC1=O + hydrogen atom ([H]),90.2
C-H,NCN1C[CH]C(C2CC2)CC1=O + hydrogen atom ([H]),99.8
C-H,NCN1CC[C](C2CC2)CC1=O + hydrogen atom ([H]),96.5
C-H,NCN1CCC([C]2CC2)CC1=O + hydrogen atom ([H]),106.8
C-H,NCN1CCC(C2[CH]C2)CC1=O + hydrogen atom ([H]),108.9
C-H,NCN1CCC(C2CC2)[CH]C1=O + hydrogen atom ([H]),94.0

NCN1CCC(C=O)CC1=O

bond,radicals formed,enthalpy of homolysis (kcal/mol)
C-N,amino radical ([NH2]) + [CH2]N1CCC(C=O)CC1=O,82.4
C-N,[CH2]N + O=CC1CC[N]C(=O)C1,89.7
C-C,NCN1CC[CH]CC1=O + formyl radical ([CH]=O),81.7
N-H,[NH]CN1CCC(C=O)CC1=O + hydrogen atom ([H]),101.4
C-H,N[CH]N1CCC(C=O)CC1=O + hydrogen atom ([H]),91.8
C-H,NCN1[CH]CC(C=O)CC1=O + hydrogen atom ([H]),90.2
C-H,NCN1C[CH]C(C=O)CC1=O + hydrogen atom ([H]),99.9
C-H,NCN1CC[C](C=O)CC1=O + hydrogen atom ([H]),86.7
C-H,NCN1CCC([C]=O)CC1=O + hydrogen atom ([H]),89.7
C-H,NCN1CCC(C=O)[CH]C1=O + hydrogen atom ([H]),94.2